**Calculated geometry (gas phase, Å, at the energy minimum)**

14
C3H8O2Si
Si 0.685 0.279 0.700
H 0.466 2.843 -0.771
O 1.235 -2.276 1.227
H -1.458 -1.911 -0.241
H -0.793 2.834 0.482
H -0.224 -1.878 -1.478
C -0.478 2.391 -0.464
H 0.366 0.639 2.096
H -0.370 -3.319 -0.426
C -0.442 -2.235 -0.471
C 0.514 -1.608 0.503
H 2.083 0.658 0.412
O -0.353 0.983 -0.350
H -1.230 2.602 -1.218

Structure: CO[SiH2]C(C)=O